Bond dissociation enthalpies, computed (isolated molecules, 298.15 K, some bonds left out, ±2 kJ/mol)

C=COCC=COc1ccccc1:

bond	radicals formed	bond dissociation enthalpy (kJ/mol)
C-O	vinyl radical, [CH]=C + [O]CC=COc1ccccc1	424
C-O	C=C[O] + [CH2]C=COc1ccccc1	208
C-C	[CH2]OC=C + [CH]=COc1ccccc1	429
C-O	[CH]=CCOC=C + phenoxy radical, [O]c1ccccc1	337
C-O	C=COCC=C[O] + phenyl radical, [c]1ccccc1	324
C-H	[CH]=COCC=COc1ccccc1 + hydrogen atom, [H]	474
C-H	C=[C]OCC=COc1ccccc1 + hydrogen atom, [H]	457
C-H	C=CO[CH]C=COc1ccccc1 + hydrogen atom, [H]	349
C-H	C=COC[C]=COc1ccccc1 + hydrogen atom, [H]	473
C-H	C=COCC=[C]Oc1ccccc1 + hydrogen atom, [H]	457
C-H	C=COCC=COc1[c]cccc1 + hydrogen atom, [H]	476
C-H	C=COCC=COc1c[c]ccc1 + hydrogen atom, [H]	472
C-H	C=COCC=COc1cc[c]cc1 + hydrogen atom, [H]	475

CCCSCBr:

bond	radicals formed	bond dissociation enthalpy (kJ/mol)
C-C	methyl radical, [CH3] + [CH2]CSCBr	370
C-C	ethyl radical, [CH2]C + [CH2]SCBr	348
C-S	[CH2]CC + [S]CBr	317
C-S	CCC[S] + [CH2]Br	305
C-Br	[CH2]SCCC + bromine atom, [Br]	262
C-H	[CH2]CCSCBr + hydrogen atom, [H]	424
C-H	C[CH]CSCBr + hydrogen atom, [H]	406
C-H	CC[CH]SCBr + hydrogen atom, [H]	395
C-H	CCCS[CH]Br + hydrogen atom, [H]	387

COC(=O)C1CCCC(C(F)(F)F)N1:

bond	radicals formed	bond dissociation enthalpy (kJ/mol)
C-O	methoxy radical, C[O] + O=[C]C1CCCC(C(F)(F)F)N1	416
C-C	CO[C]=O + FC(F)(F)C1CCC[CH]N1	361
C-C	COC(=O)C1CCC[CH]N1 + F[C](F)F	390
C-F	COC(=O)C1CCCC([C](F)F)N1 + fluorine atom, [F]	535
C-H	[CH2]OC(=O)C1CCCC(C(F)(F)F)N1 + hydrogen atom, [H]	423
C-H	COC(=O)C1[CH]CCC(C(F)(F)F)N1 + hydrogen atom, [H]	422
C-H	COC(=O)C1C[CH]CC(C(F)(F)F)N1 + hydrogen atom, [H]	417
C-H	COC(=O)C1CCC[C](C(F)(F)F)N1 + hydrogen atom, [H]	380
N-H	COC(=O)C1CCCC(C(F)(F)F)[N]1 + hydrogen atom, [H]	411